Reaction enthalpies from bond strengths (calculated, gas phase, 298.15 K, bond dissociation enthalpies in kJ/mol, machine-learned potential, ±2 kJ/mol):

O=C(O)c1cccc(CCBr)c1 + C → CC(Br)Cc1cccc(C(=O)O)c1 + [H][H]
Broken: C-H in O=C(O)c1cccc(CCBr)c1 415, C-H in C 438
Formed: C-C in CC(Br)Cc1cccc(C(=O)O)c1 377, H-H in [H][H] 435
ΔH = 853 - 812 = 41 kJ/mol